**Effects of one substituent, computed (isolated molecules, 298.15 K, from a machine-learned potential, ±0.02 eV)**

Bond dissociation enthalpy

substituent	molecule	product	bond dissociation enthalpy (eV)
chloro	ClN1CCOC(C2CC2)C1	ClN1C[CH]OC(C2CC2)C1 + [H]	4.164
carbamoyl	NC(=O)N1CCOC(C2CC2)C1	NC(=O)N1C[CH]OC(C2CC2)C1 + [H]	4.200
hydroxy	ON1CCOC(C2CC2)C1	ON1C[CH]OC(C2CC2)C1 + [H]	4.202
vinyl	C=CN1CCOC(C2CC2)C1	C=CN1C[CH]OC(C2CC2)C1 + [H]	4.204
H	C1COC(C2CC2)CN1	[CH]1CNCC(C2CC2)O1 + [H]	4.209
acetoxy	CC(=O)ON1CCOC(C2CC2)C1	CC(=O)ON1C[CH]OC(C2CC2)C1 + [H]	4.214
carboxy	O=C(O)N1CCOC(C2CC2)C1	O=C(O)N1C[CH]OC(C2CC2)C1 + [H]	4.215
methylthio	CSN1CCOC(C2CC2)C1	CSN1C[CH]OC(C2CC2)C1 + [H]	4.219
formyl	O=CN1CCOC(C2CC2)C1	O=CN1C[CH]OC(C2CC2)C1 + [H]	4.230
methylsulfonyl	CS(=O)(=O)N1CCOC(C2CC2)C1	CS(=O)(=O)N1C[CH]OC(C2CC2)C1 + [H]	4.237
acetamido	CC(=O)NN1CCOC(C2CC2)C1	CC(=O)NN1C[CH]OC(C2CC2)C1 + [H]	4.245
methoxy	CON1CCOC(C2CC2)C1	CON1C[CH]OC(C2CC2)C1 + [H]	4.250

Deprotonation enthalpy

substituent	molecule	product	deprotonation enthalpy (eV)
acetamido	CC(=O)NCC#CCC(N)=O	CC(=O)NCC#C[CH-]C(N)=O	15.233
mercapto	NC(=O)CC#CCS	NC(=O)[CH-]C#CCS	15.269
acetyl	CC(=O)CC#CCC(N)=O	CC(=O)CC#C[CH-]C(N)=O	15.330
amino	NCC#CCC(N)=O	NCC#C[CH-]C(N)=O	15.378
ethynyl	C#CCC#CCC(N)=O	C#CCC#C[CH-]C(N)=O	15.414
phenyl	NC(=O)CC#CCc1ccccc1	NC(=O)[CH-]C#CCc1ccccc1	15.420
methoxycarbonyl	COC(=O)CC#CCC(N)=O	COC(=O)CC#C[CH-]C(N)=O	15.468
benzyl	NC(=O)CC#CCCc1ccccc1	NC(=O)[CH-]C#CCCc1ccccc1	15.470
tert-butyl	CC(C)(C)CC#CCC(N)=O	CC(C)(C)CC#C[CH-]C(N)=O	15.479
vinyl	C=CCC#CCC(N)=O	C=CCC#C[CH-]C(N)=O	15.480
aminomethyl	NCCC#CCC(N)=O	NCCC#C[CH-]C(N)=O	15.505
ethyl	CCCC#CCC(N)=O	CCCC#C[CH-]C(N)=O	15.534